Vibrations, calculated (gas phase, harmonic)

OCC/C(O)=C\c1ccncc1, C9H11NO2:

Frequencies (harmonic, cm-1): 35, 73, 89, 129, 190, 233, 249, 315, 348, 367, 392, 430, 478, 533, 628, 637, 645, 678, 753, 784, 827, 861, 885, 902, 906, 979, 981, 1002, 1008, 1064, 1090, 1094, 1107, 1181, 1206, 1242, 1259, 1268, 1284, 1311, 1326, 1359, 1385, 1441, 1448, 1465, 1474, 1528, 1533, 1590, 1644, 1732, 3031, 3040, 3084, 3126, 3167, 3170, 3170, 3192, 3200, 3681, 3856
Zero-point energy: 497 kJ/mol
Entropy at 298.15 K (vibrations below 60 cm^-1 counted as 60): 434.4 J/(mol K)
Rotational constants (GHz): 2.345, 0.441, 0.403

OCC/C=C(/O)CB(O)O, C5H11BO4:

Frequencies (harmonic, cm-1): 36, 48, 57, 98, 160, 208, 270, 320, 330, 388, 424, 435, 445, 493, 502, 532, 603, 626, 702, 802, 810, 847, 871, 896, 923, 1031, 1037, 1092, 1098, 1117, 1144, 1201, 1225, 1231, 1234, 1285, 1354, 1380, 1384, 1425, 1428, 1454, 1464, 1490, 1520, 1736, 3002, 3023, 3044, 3101, 3108, 3120, 3144, 3793, 3802, 3821, 3851
Zero-point energy: 454 kJ/mol
Entropy at 298.15 K (vibrations below 60 cm^-1 counted as 60): 440.1 J/(mol K)
Rotational constants (GHz): 2.166, 0.658, 0.575

OCC/C=C(\O)CB(O)O, C5H11BO4:

Frequencies (harmonic, cm-1): 63, 91, 112, 126, 166, 191, 275, 314, 322, 357, 384, 408, 459, 491, 524, 595, 612, 676, 770, 805, 832, 841, 872, 898, 934, 1022, 1036, 1084, 1100, 1103, 1139, 1162, 1207, 1228, 1268, 1325, 1342, 1367, 1374, 1394, 1437, 1445, 1458, 1491, 1522, 1759, 3029, 3032, 3048, 3087, 3089, 3105, 3192, 3626, 3796, 3847, 3854
Zero-point energy: 455 kJ/mol
Entropy at 298.15 K (vibrations below 60 cm^-1 counted as 60): 427.7 J/(mol K)
Rotational constants (GHz): 2.220, 0.836, 0.716

OCC/C=C(/O)CC(F)(F)F, C6H9F3O2:

Frequencies (harmonic, cm-1): 35, 62, 84, 104, 157, 171, 236, 314, 345, 366, 410, 425, 443, 485, 520, 533, 545, 565, 701, 826, 847, 856, 905, 930, 944, 1042, 1089, 1116, 1133, 1179, 1199, 1220, 1237, 1280, 1306, 1331, 1358, 1384, 1388, 1421, 1453, 1470, 1492, 1516, 1737, 3011, 3045, 3080, 3097, 3107, 3128, 3163, 3823, 3825
Zero-point energy: 403 kJ/mol
Entropy at 298.15 K (vibrations below 60 cm^-1 counted as 60): 442.3 J/(mol K)
Rotational constants (GHz): 1.561, 0.769, 0.602

OCC/C=C(/O)CCCO, C7H14O3:

Frequencies (harmonic, cm-1): 54, 92, 98, 151, 174, 194, 211, 279, 318, 322, 392, 428, 440, 481, 508, 524, 542, 634, 754, 811, 836, 876, 896, 927, 962, 1024, 1062, 1081, 1085, 1108, 1127, 1165, 1203, 1225, 1235, 1253, 1288, 1319, 1346, 1369, 1385, 1390, 1402, 1426, 1446, 1457, 1475, 1484, 1496, 1514, 1519, 1729, 3011, 3021, 3031, 3044, 3056, 3062, 3097, 3098, 3111, 3121, 3147, 3730, 3797, 3822
Zero-point energy: 554 kJ/mol
Entropy at 298.15 K (vibrations below 60 cm^-1 counted as 60): 432.8 J/(mol K)
Rotational constants (GHz): 1.467, 1.104, 0.752

OCC/C=C(\O)CCCO, C7H14O3:

Frequencies (harmonic, cm-1): 41, 58, 108, 143, 178, 199, 220, 238, 264, 315, 365, 400, 492, 502, 558, 592, 682, 709, 764, 786, 823, 861, 908, 940, 973, 1033, 1043, 1087, 1091, 1106, 1121, 1178, 1200, 1209, 1226, 1269, 1301, 1318, 1356, 1367, 1385, 1398, 1413, 1429, 1440, 1449, 1480, 1482, 1494, 1514, 1524, 1731, 3010, 3027, 3028, 3031, 3054, 3079, 3082, 3094, 3094, 3109, 3186, 3610, 3781, 3866
Zero-point energy: 555 kJ/mol
Entropy at 298.15 K (vibrations below 60 cm^-1 counted as 60): 436.0 J/(mol K)
Rotational constants (GHz): 2.115, 0.775, 0.668